**Bond strengths (calculated, isolated molecules, 298.15 K, ±0.6 kcal/mol)**

**C#Cc1ccc([N+](=O)[O-])cc1NC(C)=O**

{"bond": "C-C", "radicals_formed": "[C]#C + CC(=O)Nc1[c]ccc([N+](=O)[O-])c1", "bond_dissociation_enthalpy_kcal_per_mol": 141.7}
{"bond": "C-H", "radicals_formed": "[C]#Cc1ccc([N+](=O)[O-])cc1NC(C)=O + [H] (hydrogen atom)", "bond_dissociation_enthalpy_kcal_per_mol": 129.3}
{"bond": "C-H", "radicals_formed": "C#Cc1c[c]c([N+](=O)[O-])cc1NC(C)=O + [H] (hydrogen atom)", "bond_dissociation_enthalpy_kcal_per_mol": 116.4}
{"bond": "C-H", "radicals_formed": "C#Cc1ccc([N+](=O)[O-])[c]c1NC(C)=O + [H] (hydrogen atom)", "bond_dissociation_enthalpy_kcal_per_mol": 115.9}
{"bond": "C-H", "radicals_formed": "C#Cc1[c]cc([N+](=O)[O-])cc1NC(C)=O + [H] (hydrogen atom)", "bond_dissociation_enthalpy_kcal_per_mol": 114.7}
{"bond": "C-N", "radicals_formed": "C#Cc1[c]cc([N+](=O)[O-])cc1 + CC([NH])=O", "bond_dissociation_enthalpy_kcal_per_mol": 113.3}
{"bond": "N-H", "radicals_formed": "C#Cc1ccc([N+](=O)[O-])cc1[N]C(C)=O + [H] (hydrogen atom)", "bond_dissociation_enthalpy_kcal_per_mol": 100.7}
{"bond": "C-H", "radicals_formed": "C#Cc1ccc([N+](=O)[O-])cc1NC([CH2])=O + [H] (hydrogen atom)", "bond_dissociation_enthalpy_kcal_per_mol": 98.0}
{"bond": "C-C", "radicals_formed": "C#Cc1ccc([N+](=O)[O-])cc1N[C]=O + [CH3] (methyl radical)", "bond_dissociation_enthalpy_kcal_per_mol": 89.2}
{"bond": "C-N", "radicals_formed": "C#Cc1ccc([N+](=O)[O-])cc1[NH] + C[C]=O (acetyl radical)", "bond_dissociation_enthalpy_kcal_per_mol": 84.5}
{"bond": "C-N", "radicals_formed": "C#Cc1cc[c]cc1NC(C)=O + O=[N+][O-]", "bond_dissociation_enthalpy_kcal_per_mol": 72.3}

**C=Cc1cc(C#N)ccc1NC(C)=O**

{"bond": "C-C", "radicals_formed": "C=Cc1c[c]ccc1NC(C)=O + [C]#N", "bond_dissociation_enthalpy_kcal_per_mol": 134.9}
{"bond": "C-C", "radicals_formed": "[CH]=C (vinyl radical) + CC(=O)Nc1[c]cc(C#N)cc1", "bond_dissociation_enthalpy_kcal_per_mol": 115.5}
{"bond": "C-H", "radicals_formed": "C=Cc1[c]c(C#N)ccc1NC(C)=O + [H] (hydrogen atom)", "bond_dissociation_enthalpy_kcal_per_mol": 114.5}
{"bond": "C-H", "radicals_formed": "C=Cc1cc(C#N)[c]cc1NC(C)=O + [H] (hydrogen atom)", "bond_dissociation_enthalpy_kcal_per_mol": 114.5}
{"bond": "C-H", "radicals_formed": "C=Cc1cc(C#N)c[c]c1NC(C)=O + [H] (hydrogen atom)", "bond_dissociation_enthalpy_kcal_per_mol": 113.2}
{"bond": "C-N", "radicals_formed": "C=Cc1[c]ccc(C#N)c1 + CC([NH])=O", "bond_dissociation_enthalpy_kcal_per_mol": 108.6}
{"bond": "C-H", "radicals_formed": "[CH]=Cc1cc(C#N)ccc1NC(C)=O + [H] (hydrogen atom)", "bond_dissociation_enthalpy_kcal_per_mol": 108.3}
{"bond": "C-H", "radicals_formed": "C=[C]c1cc(C#N)ccc1NC(C)=O + [H] (hydrogen atom)", "bond_dissociation_enthalpy_kcal_per_mol": 100.2}
{"bond": "C-H", "radicals_formed": "[CH2]C(=O)Nc1ccc(C#N)cc1C=C + [H] (hydrogen atom)", "bond_dissociation_enthalpy_kcal_per_mol": 97.9}
{"bond": "N-H", "radicals_formed": "C=Cc1cc(C#N)ccc1[N]C(C)=O + [H] (hydrogen atom)", "bond_dissociation_enthalpy_kcal_per_mol": 96.5}
{"bond": "C-C", "radicals_formed": "C=Cc1cc(C#N)ccc1N[C]=O + [CH3] (methyl radical)", "bond_dissociation_enthalpy_kcal_per_mol": 88.7}
{"bond": "C-N", "radicals_formed": "C=Cc1cc(C#N)ccc1[NH] + C[C]=O (acetyl radical)", "bond_dissociation_enthalpy_kcal_per_mol": 81.3}

**C=Cc1cc(C=O)ccc1CN**

{"bond": "C-C", "radicals_formed": "[CH]=C (vinyl radical) + NCc1[c]cc(C=O)cc1", "bond_dissociation_enthalpy_kcal_per_mol": 115.2}
{"bond": "C-H", "radicals_formed": "C=Cc1cc(C=O)[c]cc1CN + [H] (hydrogen atom)", "bond_dissociation_enthalpy_kcal_per_mol": 113.6}
{"bond": "C-H", "radicals_formed": "C=Cc1[c]c(C=O)ccc1CN + [H] (hydrogen atom)", "bond_dissociation_enthalpy_kcal_per_mol": 113.0}
{"bond": "C-H", "radicals_formed": "C=Cc1cc(C=O)c[c]c1CN + [H] (hydrogen atom)", "bond_dissociation_enthalpy_kcal_per_mol": 112.5}
{"bond": "C-H", "radicals_formed": "[CH]=Cc1cc(C=O)ccc1CN + [H] (hydrogen atom)", "bond_dissociation_enthalpy_kcal_per_mol": 110.9}
{"bond": "C-H", "radicals_formed": "C=[C]c1cc(C=O)ccc1CN + [H] (hydrogen atom)", "bond_dissociation_enthalpy_kcal_per_mol": 101.6}
{"bond": "N-H", "radicals_formed": "C=Cc1cc(C=O)ccc1C[NH] + [H] (hydrogen atom)", "bond_dissociation_enthalpy_kcal_per_mol": 101.1}
{"bond": "C-C", "radicals_formed": "C=Cc1c[c]ccc1CN + [CH]=O (formyl radical)", "bond_dissociation_enthalpy_kcal_per_mol": 99.4}
{"bond": "C-C", "radicals_formed": "C=Cc1[c]ccc(C=O)c1 + [CH2]N", "bond_dissociation_enthalpy_kcal_per_mol": 94.4}
{"bond": "C-H", "radicals_formed": "C=Cc1cc([C]=O)ccc1CN + [H] (hydrogen atom)", "bond_dissociation_enthalpy_kcal_per_mol": 90.9}
{"bond": "C-H", "radicals_formed": "C=Cc1cc(C=O)ccc1[CH]N + [H] (hydrogen atom)", "bond_dissociation_enthalpy_kcal_per_mol": 78.0}
{"bond": "C-N", "radicals_formed": "[CH2]c1ccc(C=O)cc1C=C + [NH2] (amino radical)", "bond_dissociation_enthalpy_kcal_per_mol": 72.2}

**C=Cc1cc(Cl)ccc1F**

{"bond": "C-F", "radicals_formed": "C=Cc1[c]ccc(Cl)c1 + [F] (fluorine atom)", "bond_dissociation_enthalpy_kcal_per_mol": 125.5}
{"bond": "C-C", "radicals_formed": "[CH]=C (vinyl radical) + Fc1[c]cc(Cl)cc1", "bond_dissociation_enthalpy_kcal_per_mol": 118.2}
{"bond": "C-H", "radicals_formed": "C=Cc1cc(Cl)c[c]c1F + [H] (hydrogen atom)", "bond_dissociation_enthalpy_kcal_per_mol": 115.5}
{"bond": "C-H", "radicals_formed": "C=Cc1cc(Cl)[c]cc1F + [H] (hydrogen atom)", "bond_dissociation_enthalpy_kcal_per_mol": 115.1}
{"bond": "C-H", "radicals_formed": "C=Cc1[c]c(Cl)ccc1F + [H] (hydrogen atom)", "bond_dissociation_enthalpy_kcal_per_mol": 114.1}
{"bond": "C-H", "radicals_formed": "[CH]=Cc1cc(Cl)ccc1F + [H] (hydrogen atom)", "bond_dissociation_enthalpy_kcal_per_mol": 111.1}
{"bond": "C-H", "radicals_formed": "C=[C]c1cc(Cl)ccc1F + [H] (hydrogen atom)", "bond_dissociation_enthalpy_kcal_per_mol": 103.9}
{"bond": "C-Cl", "radicals_formed": "C=Cc1c[c]ccc1F + [Cl] (chlorine atom)", "bond_dissociation_enthalpy_kcal_per_mol": 96.9}

**C=Cc1cc(O)ccc1Cc1ccccc1**

{"bond": "C-C", "radicals_formed": "[CH]=C (vinyl radical) + Oc1c[c]c(Cc2ccccc2)cc1", "bond_dissociation_enthalpy_kcal_per_mol": 115.6}
{"bond": "C-H", "radicals_formed": "C=Cc1cc(O)[c]cc1Cc1ccccc1 + [H] (hydrogen atom)", "bond_dissociation_enthalpy_kcal_per_mol": 113.5}
{"bond": "C-H", "radicals_formed": "C=Cc1cc(O)ccc1Cc1cc[c]cc1 + [H] (hydrogen atom)", "bond_dissociation_enthalpy_kcal_per_mol": 112.9}
{"bond": "C-H", "radicals_formed": "C=Cc1[c]c(O)ccc1Cc1ccccc1 + [H] (hydrogen atom)", "bond_dissociation_enthalpy_kcal_per_mol": 112.8}
{"bond": "C-H", "radicals_formed": "C=Cc1cc(O)c[c]c1Cc1ccccc1 + [H] (hydrogen atom)", "bond_dissociation_enthalpy_kcal_per_mol": 112.6}
{"bond": "C-H", "radicals_formed": "C=Cc1cc(O)ccc1Cc1[c]cccc1 + [H] (hydrogen atom)", "bond_dissociation_enthalpy_kcal_per_mol": 112.5}
{"bond": "C-H", "radicals_formed": "C=Cc1cc(O)ccc1Cc1c[c]ccc1 + [H] (hydrogen atom)", "bond_dissociation_enthalpy_kcal_per_mol": 112.4}
{"bond": "C-H", "radicals_formed": "[CH]=Cc1cc(O)ccc1Cc1ccccc1 + [H] (hydrogen atom)", "bond_dissociation_enthalpy_kcal_per_mol": 111.9}
{"bond": "C-O", "radicals_formed": "C=Cc1c[c]ccc1Cc1ccccc1 + [OH] (hydroxyl radical)", "bond_dissociation_enthalpy_kcal_per_mol": 111.3}
{"bond": "C-H", "radicals_formed": "C=[C]c1cc(O)ccc1Cc1ccccc1 + [H] (hydrogen atom)", "bond_dissociation_enthalpy_kcal_per_mol": 101.6}
{"bond": "C-C", "radicals_formed": "C=Cc1[c]ccc(O)c1 + [CH2]c1ccccc1 (benzyl radical)", "bond_dissociation_enthalpy_kcal_per_mol": 91.3}
{"bond": "C-C", "radicals_formed": "[CH2]c1ccc(O)cc1C=C + [c]1ccccc1 (phenyl radical)", "bond_dissociation_enthalpy_kcal_per_mol": 90.6}
{"bond": "O-H", "radicals_formed": "C=Cc1cc([O])ccc1Cc1ccccc1 + [H] (hydrogen atom)", "bond_dissociation_enthalpy_kcal_per_mol": 86.7}
{"bond": "C-H", "radicals_formed": "C=Cc1cc(O)ccc1[CH]c1ccccc1 + [H] (hydrogen atom)", "bond_dissociation_enthalpy_kcal_per_mol": 83.4}

**C=Cc1cc(OC)ccc1C(=O)OC**

{"bond": "C-C", "radicals_formed": "[CH]=C (vinyl radical) + COC(=O)c1[c]cc(OC)cc1", "bond_dissociation_enthalpy_kcal_per_mol": 113.5}
{"bond": "C-H", "radicals_formed": "C=Cc1cc(OC)[c]cc1C(=O)OC + [H] (hydrogen atom)", "bond_dissociation_enthalpy_kcal_per_mol": 113.2}
{"bond": "C-H", "radicals_formed": "C=Cc1cc(OC)c[c]c1C(=O)OC + [H] (hydrogen atom)", "bond_dissociation_enthalpy_kcal_per_mol": 113.1}
{"bond": "C-H", "radicals_formed": "C=Cc1[c]c(OC)ccc1C(=O)OC + [H] (hydrogen atom)", "bond_dissociation_enthalpy_kcal_per_mol": 112.4}
{"bond": "C-H", "radicals_formed": "[CH]=Cc1cc(OC)ccc1C(=O)OC + [H] (hydrogen atom)", "bond_dissociation_enthalpy_kcal_per_mol": 112.0}
{"bond": "C-C", "radicals_formed": "C=Cc1[c]ccc(OC)c1 + CO[C]=O", "bond_dissociation_enthalpy_kcal_per_mol": 106.1}
{"bond": "C-O", "radicals_formed": "C=Cc1c[c]ccc1C(=O)OC + C[O] (methoxy radical)", "bond_dissociation_enthalpy_kcal_per_mol": 102.9}
{"bond": "C-H", "radicals_formed": "C=[C]c1cc(OC)ccc1C(=O)OC + [H] (hydrogen atom)", "bond_dissociation_enthalpy_kcal_per_mol": 102.2}
{"bond": "C-H", "radicals_formed": "[CH2]OC(=O)c1ccc(OC)cc1C=C + [H] (hydrogen atom)", "bond_dissociation_enthalpy_kcal_per_mol": 98.9}
{"bond": "C-O", "radicals_formed": "C=Cc1cc(OC)ccc1[C]=O + C[O] (methoxy radical)", "bond_dissociation_enthalpy_kcal_per_mol": 98.4}
{"bond": "C-H", "radicals_formed": "[CH2]Oc1ccc(C(=O)OC)c(C=C)c1 + [H] (hydrogen atom)", "bond_dissociation_enthalpy_kcal_per_mol": 98.1}
{"bond": "C-O", "radicals_formed": "C=Cc1cc(OC)ccc1C([O])=O + [CH3] (methyl radical)", "bond_dissociation_enthalpy_kcal_per_mol": 85.8}
{"bond": "C-O", "radicals_formed": "C=Cc1cc([O])ccc1C(=O)OC + [CH3] (methyl radical)", "bond_dissociation_enthalpy_kcal_per_mol": 67.1}

**C=Cc1cc(OC)ccc1S(C)(=O)=O**

{"bond": "C-C", "radicals_formed": "[CH]=C (vinyl radical) + COc1c[c]c(S(C)(=O)=O)cc1", "bond_dissociation_enthalpy_kcal_per_mol": 116.1}
{"bond": "C-H", "radicals_formed": "C=Cc1cc(OC)c[c]c1S(C)(=O)=O + [H] (hydrogen atom)", "bond_dissociation_enthalpy_kcal_per_mol": 114.7}
{"bond": "C-H", "radicals_formed": "C=Cc1cc(OC)[c]cc1S(C)(=O)=O + [H] (hydrogen atom)", "bond_dissociation_enthalpy_kcal_per_mol": 113.3}
{"bond": "C-H", "radicals_formed": "C=Cc1[c]c(OC)ccc1S(C)(=O)=O + [H] (hydrogen atom)", "bond_dissociation_enthalpy_kcal_per_mol": 112.8}
{"bond": "C-H", "radicals_formed": "[CH]=Cc1cc(OC)ccc1S(C)(=O)=O + [H] (hydrogen atom)", "bond_dissociation_enthalpy_kcal_per_mol": 111.1}
{"bond": "C-H", "radicals_formed": "[CH2]S(=O)(=O)c1ccc(OC)cc1C=C + [H] (hydrogen atom)", "bond_dissociation_enthalpy_kcal_per_mol": 104.4}
{"bond": "C-O", "radicals_formed": "C=Cc1c[c]ccc1S(C)(=O)=O + C[O] (methoxy radical)", "bond_dissociation_enthalpy_kcal_per_mol": 103.2}
{"bond": "C-H", "radicals_formed": "C=[C]c1cc(OC)ccc1S(C)(=O)=O + [H] (hydrogen atom)", "bond_dissociation_enthalpy_kcal_per_mol": 103.1}
{"bond": "C-H", "radicals_formed": "[CH2]Oc1ccc(S(C)(=O)=O)c(C=C)c1 + [H] (hydrogen atom)", "bond_dissociation_enthalpy_kcal_per_mol": 98.3}
{"bond": "C-S", "radicals_formed": "C=Cc1[c]ccc(OC)c1 + C[S](=O)=O", "bond_dissociation_enthalpy_kcal_per_mol": 83.3}
{"bond": "C-S", "radicals_formed": "C=Cc1cc(OC)ccc1[S](=O)=O + [CH3] (methyl radical)", "bond_dissociation_enthalpy_kcal_per_mol": 72.5}
{"bond": "C-O", "radicals_formed": "C=Cc1cc([O])ccc1S(C)(=O)=O + [CH3] (methyl radical)", "bond_dissociation_enthalpy_kcal_per_mol": 68.8}

**C=Cc1cc(S)ccc1Cc1ccccc1**

{"bond": "C-C", "radicals_formed": "[CH]=C (vinyl radical) + Sc1c[c]c(Cc2ccccc2)cc1", "bond_dissociation_enthalpy_kcal_per_mol": 115.5}
{"bond": "C-H", "radicals_formed": "C=Cc1cc(S)[c]cc1Cc1ccccc1 + [H] (hydrogen atom)", "bond_dissociation_enthalpy_kcal_per_mol": 113.0}
{"bond": "C-H", "radicals_formed": "C=Cc1cc(S)ccc1Cc1cc[c]cc1 + [H] (hydrogen atom)", "bond_dissociation_enthalpy_kcal_per_mol": 112.9}
{"bond": "C-H", "radicals_formed": "C=Cc1cc(S)ccc1Cc1[c]cccc1 + [H] (hydrogen atom)", "bond_dissociation_enthalpy_kcal_per_mol": 112.5}
{"bond": "C-H", "radicals_formed": "C=Cc1cc(S)c[c]c1Cc1ccccc1 + [H] (hydrogen atom)", "bond_dissociation_enthalpy_kcal_per_mol": 112.4}
{"bond": "C-H", "radicals_formed": "C=Cc1cc(S)ccc1Cc1c[c]ccc1 + [H] (hydrogen atom)", "bond_dissociation_enthalpy_kcal_per_mol": 112.4}
{"bond": "C-H", "radicals_formed": "C=Cc1[c]c(S)ccc1Cc1ccccc1 + [H] (hydrogen atom)", "bond_dissociation_enthalpy_kcal_per_mol": 112.3}
{"bond": "C-H", "radicals_formed": "[CH]=Cc1cc(S)ccc1Cc1ccccc1 + [H] (hydrogen atom)", "bond_dissociation_enthalpy_kcal_per_mol": 111.0}
{"bond": "C-H", "radicals_formed": "C=[C]c1cc(S)ccc1Cc1ccccc1 + [H] (hydrogen atom)", "bond_dissociation_enthalpy_kcal_per_mol": 101.7}
{"bond": "C-C", "radicals_formed": "C=Cc1[c]ccc(S)c1 + [CH2]c1ccccc1 (benzyl radical)", "bond_dissociation_enthalpy_kcal_per_mol": 90.6}
{"bond": "C-C", "radicals_formed": "[CH2]c1ccc(S)cc1C=C + [c]1ccccc1 (phenyl radical)", "bond_dissociation_enthalpy_kcal_per_mol": 90.2}
{"bond": "C-S", "radicals_formed": "C=Cc1c[c]ccc1Cc1ccccc1 + [SH] (sulfanyl radical)", "bond_dissociation_enthalpy_kcal_per_mol": 87.8}
{"bond": "C-H", "radicals_formed": "C=Cc1cc(S)ccc1[CH]c1ccccc1 + [H] (hydrogen atom)", "bond_dissociation_enthalpy_kcal_per_mol": 83.2}
{"bond": "S-H", "radicals_formed": "C=Cc1cc([S])ccc1Cc1ccccc1 + [H] (hydrogen atom)", "bond_dissociation_enthalpy_kcal_per_mol": 79.8}